Conformers (computed, isolated molecules, atoms numbered as in the SMILES, hydrogens last, from a machine-learned potential, ±0.4 kJ/mol):

CSCCCCCCO:

| conformer | shape | energy above the lowest (kJ/mol) |
| --- | --- | --- |
| 1 | C1-S2-C3-C4 -59°; S2-C3-C4-C5 -47°; C3-C4-C5-C6 -57°; C4-C5-C6-C7 173°; C5-C6-C7-C8 -59° | 0.0 |
| 2 | C1-S2-C3-C4 66°; S2-C3-C4-C5 61°; C3-C4-C5-C6 177°; C4-C5-C6-C7 179°; C5-C6-C7-C8 177° | 8.3 |
| 3 | C1-S2-C3-C4 71°; S2-C3-C4-C5 178°; C3-C4-C5-C6 -180°; C4-C5-C6-C7 179°; C5-C6-C7-C8 180° | 8.3 |
| 4 | C1-S2-C3-C4 -67°; S2-C3-C4-C5 -62°; C3-C4-C5-C6 -177°; C4-C5-C6-C7 -175°; C5-C6-C7-C8 -61° | 8.4 |
| 5 | C1-S2-C3-C4 -179°; S2-C3-C4-C5 -180°; C3-C4-C5-C6 -179°; C4-C5-C6-C7 -179°; C5-C6-C7-C8 179° | 8.8 |

CSCCCCCOC(C)=O:

| conformer | shape | energy above the lowest (kJ/mol) |
| --- | --- | --- |
| 1 | C1-S2-C3-C4 -62°; S2-C3-C4-C5 -55°; C3-C4-C5-C6 -52°; C4-C5-C6-C7 -60°; C5-C6-C7-O8 178° | 0.0 |
| 2 | C1-S2-C3-C4 62°; S2-C3-C4-C5 54°; C3-C4-C5-C6 59°; C4-C5-C6-C7 175°; C5-C6-C7-O8 -60° | 1.3 |
| 3 | C1-S2-C3-C4 65°; S2-C3-C4-C5 60°; C3-C4-C5-C6 176°; C4-C5-C6-C7 179°; C5-C6-C7-O8 176° | 1.4 |
| 4 | C1-S2-C3-C4 180°; S2-C3-C4-C5 -180°; C3-C4-C5-C6 -180°; C4-C5-C6-C7 -178°; C5-C6-C7-O8 -64° | 1.6 |
| 5 | C1-S2-C3-C4 62°; S2-C3-C4-C5 54°; C3-C4-C5-C6 56°; C4-C5-C6-C7 55°; C5-C6-C7-O8 59° | 2.0 |